Computed enthalpies of homolysis (isolated molecules, 298.15 K, ±0.02 eV)

O=CCC(=O)COS(=O)(=O)O:

bond: radicals formed, enthalpy of homolysis (eV)
O-H: [O]S(=O)(=O)OCC(=O)CC=O + [H] (hydrogen atom), 4.903
O-S: O=CCC(=O)CO[S](=O)=O + [OH] (hydroxyl radical), 4.159
C-H: O=C[CH]C(=O)COS(=O)(=O)O + [H] (hydrogen atom), 3.957
C-H: O=CCC(=O)[CH]OS(=O)(=O)O + [H] (hydrogen atom), 3.911
C-H: O=[C]CC(=O)COS(=O)(=O)O + [H] (hydrogen atom), 3.906
C-C: O=[C]CC=O + [CH2]OS(=O)(=O)O, 3.784
O-S: [O]CC(=O)CC=O + O=[S](=O)O, 3.712
C-O: [CH2]C(=O)CC=O + [O]S(=O)(=O)O, 3.685
C-C: [CH2]C=O + O=[C]COS(=O)(=O)O, 3.426
C-C: [CH]=O (formyl radical) + [CH2]C(=O)COS(=O)(=O)O, 3.269

O=CCC(=O)CS:

C-H: O=C[CH]C(=O)CS + [H] (hydrogen atom), 3.881
C-H: O=[C]CC(=O)CS + [H] (hydrogen atom), 3.847
S-H: O=CCC(=O)C[S] + [H] (hydrogen atom), 3.757
C-H: O=CCC(=O)[CH]S + [H] (hydrogen atom), 3.502
C-C: O=[C]CC=O + [CH2]S, 3.354
C-C: [CH]=O (formyl radical) + [CH2]C(=O)CS, 3.285
C-C: [CH2]C=O + O=[C]CS, 3.265
C-S: [CH2]C(=O)CC=O + [SH] (sulfanyl radical), 2.939

O=NOCC(=O)CF:

C-F: [CH2]C(=O)CON=O + [F] (fluorine atom), 4.460
C-H: O=NOCC(=O)[CH]F + [H] (hydrogen atom), 3.962
C-H: O=NO[CH]C(=O)CF + [H] (hydrogen atom), 3.774
C-C: O=[C]CON=O + [CH2]F, 3.611
C-C: [CH2]ON=O + O=[C]CF, 3.468
C-O: [O]N=O + [CH2]C(=O)CF, 2.161
N-O: [N]=O + [O]CC(=O)CF, 1.790

O=NOCC(=O)Cc1ccccc1:

C-H: O=NOCC(=O)Cc1cc[c]cc1 + [H] (hydrogen atom), 4.902
C-H: O=NOCC(=O)Cc1[c]cccc1 + [H] (hydrogen atom), 4.898
C-H: O=NOCC(=O)Cc1c[c]ccc1 + [H] (hydrogen atom), 4.890
C-C: [CH2]C(=O)CON=O + [c]1ccccc1 (phenyl radical), 4.213
C-H: O=NO[CH]C(=O)Cc1ccccc1 + [H] (hydrogen atom), 3.800
C-H: O=NOCC(=O)[CH]c1ccccc1 + [H] (hydrogen atom), 3.645
C-C: [CH2]ON=O + O=[C]Cc1ccccc1, 3.499
C-C: O=[C]CON=O + [CH2]c1ccccc1 (benzyl radical), 3.182
C-O: [O]N=O + [CH2]C(=O)Cc1ccccc1, 2.278
N-O: [N]=O + [O]CC(=O)Cc1ccccc1, 1.739

[N-]=[N+]=NC(=O)CC(=O)CC(N)=O:

N-H: [N-]=[N+]=NC(=O)CC(=O)CC([NH])=O + [H] (hydrogen atom), 4.913
C-N: [N-]=[N+]=NC(=O)CC(=O)C[C]=O + [NH2] (amino radical), 4.344
C-H: [N-]=[N+]=NC(=O)CC(=O)[CH]C(N)=O + [H] (hydrogen atom), 3.999
C-H: [N-]=[N+]=NC(=O)[CH]C(=O)CC(N)=O + [H] (hydrogen atom), 3.990
C-C: [CH2]C(=O)CC(=O)N=[N+]=[N-] + N[C]=O, 3.561
C-C: [N-]=[N+]=NC(=O)C[C]=O + [CH2]C(N)=O, 3.561
C-C: [N-]=[N+]=N[C]=O + [CH2]C(=O)CC(N)=O, 3.538
C-C: [CH2]C(=O)N=[N+]=[N-] + NC(=O)C[C]=O, 3.394
C-N: [N]=[N+]=[N-] + NC(=O)CC(=O)C[C]=O, 3.391

[N-]=[N+]=NC(=O)CC(=O)CC=O:

C-H: [N-]=[N+]=NC(=O)[CH]C(=O)CC=O + [H] (hydrogen atom), 3.968
C-H: [N-]=[N+]=NC(=O)CC(=O)[CH]C=O + [H] (hydrogen atom), 3.915
C-H: [N-]=[N+]=NC(=O)CC(=O)C[C]=O + [H] (hydrogen atom), 3.886
C-C: [N-]=[N+]=N[C]=O + [CH2]C(=O)CC=O, 3.592
C-C: [CH2]C(=O)N=[N+]=[N-] + O=[C]CC=O, 3.413
C-N: [N]=[N+]=[N-] + O=[C]CC(=O)CC=O, 3.393
C-C: [N-]=[N+]=NC(=O)C[C]=O + [CH2]C=O, 3.348
C-C: [CH2]C(=O)CC(=O)N=[N+]=[N-] + [CH]=O (formyl radical), 3.346

[N-]=[N+]=NCC(=O)CC1CC1:

C-H: [N-]=[N+]=NCC(=O)CC1[CH]C1 + [H] (hydrogen atom), 4.723
C-H: [N-]=[N+]=NCC(=O)C[C]1CC1 + [H] (hydrogen atom), 4.622
C-C: [CH2]C(=O)CN=[N+]=[N-] + [CH]1CC1, 4.027
C-H: [N-]=[N+]=NCC(=O)[CH]C1CC1 + [H] (hydrogen atom), 3.791
C-C: [N-]=[N+]=NC[C]=O + [CH2]C1CC1, 3.521
C-H: [N-]=[N+]=N[CH]C(=O)CC1CC1 + [H] (hydrogen atom), 3.483
C-C: [CH2]N=[N+]=[N-] + O=[C]CC1CC1, 3.189
C-N: [N]=[N+]=[N-] + [CH2]C(=O)CC1CC1, 2.813

[N-]=[N+]=NCC(=O)CCc1ccccc1:

C-H: [N-]=[N+]=NCC(=O)CCc1[c]cccc1 + [H] (hydrogen atom), 4.909
C-H: [N-]=[N+]=NCC(=O)CCc1c[c]ccc1 + [H] (hydrogen atom), 4.901
C-H: [N-]=[N+]=NCC(=O)CCc1cc[c]cc1 + [H] (hydrogen atom), 4.901
C-C: [CH2]CC(=O)CN=[N+]=[N-] + [c]1ccccc1 (phenyl radical), 4.523
C-H: [N-]=[N+]=NCC(=O)[CH]Cc1ccccc1 + [H] (hydrogen atom), 4.030
C-H: [N-]=[N+]=NCC(=O)C[CH]c1ccccc1 + [H] (hydrogen atom), 3.890
C-C: [N-]=[N+]=NC[C]=O + [CH2]Cc1ccccc1, 3.746
C-H: [N-]=[N+]=N[CH]C(=O)CCc1ccccc1 + [H] (hydrogen atom), 3.511
C-C: [CH2]N=[N+]=[N-] + O=[C]CCc1ccccc1, 3.253
C-C: [CH2]C(=O)CN=[N+]=[N-] + [CH2]c1ccccc1 (benzyl radical), 3.199
C-N: [N]=[N+]=[N-] + [CH2]C(=O)CCc1ccccc1, 2.861